## Calculated conformers of C[C@@H]1[C@@H](OC(N)=O)CC[C@H]1[C@](C)(c1cnnc(Cl)c1)C(F)F (isolated molecules, atoms numbered as in the SMILES, hydrogens last, ±0.1 kcal/mol)

| conformer | shape | relative energy (kcal/mol) |
| --- | --- | --- |
| 1 | C2-C3-O4-C5 -77°; C3-O4-C5-N6 -177°; O4-C5-N6-H28 -19°; C9-C10-C11-C12 -174°; C10-C11-C13-C14 93° | 0.00 |
| 2 | C2-C3-O4-C5 -75°; C3-O4-C5-N6 176°; O4-C5-N6-H28 166°; C9-C10-C11-C12 66°; C10-C11-C13-C14 124° | 1.64 |
| 3 | C2-C3-O4-C5 -76°; C3-O4-C5-N6 171°; O4-C5-N6-H28 16°; C9-C10-C11-C12 -55°; C10-C11-C13-C14 70° | 3.04 |
| 4 | C2-C3-O4-C5 -165°; C3-O4-C5-N6 -177°; O4-C5-N6-H28 -167°; C9-C10-C11-C12 59°; C10-C11-C13-C14 -53° | 3.33 |
| 5 | C2-C3-O4-C5 -167°; C3-O4-C5-N6 -177°; O4-C5-N6-H28 -166°; C9-C10-C11-C12 72°; C10-C11-C13-C14 120° | 3.47 |